Isomers (computed, gas phase, 298.15 K):

C10H14Cl2N2O2 (±0.3 kcal/mol)

isomer,ΔH relative to the lowest isomer listed (kcal/mol)
C[C@H](c1ncno1)[C@H]1CC(Cl)(Cl)C[C@H]1CO,2.6
C[C@H](c1ncno1)[C@@H]1CC(Cl)(Cl)C[C@@H]1CO,1.1
C[C@H](c1ncno1)[C@H]1CC(Cl)(Cl)C[C@@H]1CO,0.5
C[C@H](c1ncno1)[C@@H]1CC(Cl)(Cl)C[C@H]1CO,0.0

C14H20ClN3O2S2 (±0.3 kcal/mol)

isomer,ΔH relative to the lowest isomer listed (kcal/mol)
CN[C@H]1C[C@@H](/C(Cc2csc(C(C)=O)n2)=N\O)SCC[C@H]1Cl,1.5
CN[C@H]1C[C@H](/C(Cc2csc(C(C)=O)n2)=N\O)SCC[C@H]1Cl,0.2
CN[C@H]1C[C@H](/C(Cc2csc(C(C)=O)n2)=N/O)SCC[C@H]1Cl,0.0
CN[C@H]1C[C@H](/C(Cc2csc(C(C)=O)n2)=N/O)SCC[C@@H]1Cl,0.0

C10H11ClO (±0.5 kcal/mol)

isomer,ΔH relative to the lowest isomer listed (kcal/mol)
ClCc1cccc(C[C@H]2CO2)c1,31.4
ClCCc1cccc([C@H]2CO2)c1,29.9
COC/C=C/c1cccc(Cl)c1,29.0
CC(=O)CCc1cccc(Cl)c1,1.5
CC(=O)c1cccc(CCCl)c1,0.0